Effects of one substituent, calculated (isolated molecules, 298.15 K, from a machine-learned potential, ±3 kJ/mol)

**Bond dissociation enthalpy**

substituent,molecule,product,bond dissociation enthalpy (kJ/mol)
vinyl,C=CC(C)CN(C)C,C=C[CH]C + [CH2]N(C)C,273
ethynyl,C#CC(C)CN(C)C,C#C[CH]C + [CH2]N(C)C,289
formyl,CC(C=O)CN(C)C,C[CH]C=O + [CH2]N(C)C,296
dimethylamino,CC(CN(C)C)N(C)C,C[CH]N(C)C + [CH2]N(C)C,298
acetyl,CC(=O)C(C)CN(C)C,C[CH]C(C)=O + [CH2]N(C)C,301
methylthio,CSC(C)CN(C)C,C[CH]SC + [CH2]N(C)C,307
methoxycarbonyl,COC(=O)C(C)CN(C)C,C[CH]C(=O)OC + [CH2]N(C)C,311
amino,CC(N)CN(C)C,C[CH]N + [CH2]N(C)C,316
carboxy,CC(CN(C)C)C(=O)O,C[CH]C(=O)O + [CH2]N(C)C,317
methoxy,COC(C)CN(C)C,C[CH]OC + [CH2]N(C)C,319
mercapto,CC(S)CN(C)C,C[CH]S + [CH2]N(C)C,319
tert-butyl,CC(CN(C)C)C(C)(C)C,C[CH]C(C)(C)C + [CH2]N(C)C,324
cyclopropyl,CC(CN(C)C)C1CC1,C[CH]C1CC1 + [CH2]N(C)C,327
nitro,CC(CN(C)C)[N+](=O)[O-],C[CH][N+](=O)[O-] + [CH2]N(C)C,328
isopropyl,CC(C)C(C)CN(C)C,C[CH]C(C)C + [CH2]N(C)C,329
chloro,CC(Cl)CN(C)C,C[CH]Cl + [CH2]N(C)C,332
methyl,CC(C)CN(C)C,C[CH]C + [CH2]N(C)C,333
aminomethyl,CC(CN)CN(C)C,C[CH]CN + [CH2]N(C)C,338
trifluoromethyl,CC(CN(C)C)C(F)(F)F,C[CH]C(F)(F)F + [CH2]N(C)C,341
hydroxymethyl,CC(CO)CN(C)C,C[CH]CO + [CH2]N(C)C,350

substituent,molecule,product,bond dissociation enthalpy (kJ/mol)
isopropyl,CC(C)C(N)C(=O)NCCc1ccccc1,CC(C)C(N)C([NH])=O + [CH2]Cc1ccccc1,415
fluoro,NC(F)C(=O)NCCc1ccccc1,[NH]C(=O)C(N)F + [CH2]Cc1ccccc1,417
tert-butyl,CC(C)(C)C(N)C(=O)NCCc1ccccc1,CC(C)(C)C(N)C([NH])=O + [CH2]Cc1ccccc1,417
ethyl,CCC(N)C(=O)NCCc1ccccc1,CCC(N)C([NH])=O + [CH2]Cc1ccccc1,418
chloro,NC(Cl)C(=O)NCCc1ccccc1,[NH]C(=O)C(N)Cl + [CH2]Cc1ccccc1,419
ethynyl,C#CC(N)C(=O)NCCc1ccccc1,C#CC(N)C([NH])=O + [CH2]Cc1ccccc1,419
cyclopropyl,NC(C(=O)NCCc1ccccc1)C1CC1,[NH]C(=O)C(N)C1CC1 + [CH2]Cc1ccccc1,421
trifluoromethyl,NC(C(=O)NCCc1ccccc1)C(F)(F)F,[NH]C(=O)C(N)C(F)(F)F + [CH2]Cc1ccccc1,421
aminomethyl,NCC(N)C(=O)NCCc1ccccc1,[NH]C(=O)C(N)CN + [CH2]Cc1ccccc1,422
dimethylamino,CN(C)C(N)C(=O)NCCc1ccccc1,CN(C)C(N)C([NH])=O + [CH2]Cc1ccccc1,423
hydroxymethyl,NC(CO)C(=O)NCCc1ccccc1,[NH]C(=O)C(N)CO + [CH2]Cc1ccccc1,424
carboxy,NC(C(=O)O)C(=O)NCCc1ccccc1,[NH]C(=O)C(N)C(=O)O + [CH2]Cc1ccccc1,424
acetyl,CC(=O)C(N)C(=O)NCCc1ccccc1,CC(=O)C(N)C([NH])=O + [CH2]Cc1ccccc1,425
methylsulfonyl,CS(=O)(=O)C(N)C(=O)NCCc1ccccc1,CS(=O)(=O)C(N)C([NH])=O + [CH2]Cc1ccccc1,425
mercapto,NC(S)C(=O)NCCc1ccccc1,[NH]C(=O)C(N)S + [CH2]Cc1ccccc1,426
hydroxy,NC(O)C(=O)NCCc1ccccc1,[NH]C(=O)C(N)O + [CH2]Cc1ccccc1,426
nitro,NC(C(=O)NCCc1ccccc1)[N+](=O)[O-],[NH]C(=O)C(N)[N+](=O)[O-] + [CH2]Cc1ccccc1,426
acetamido,CC(=O)NC(N)C(=O)NCCc1ccccc1,CC(=O)NC(N)C([NH])=O + [CH2]Cc1ccccc1,426
amino,NC(N)C(=O)NCCc1ccccc1,[NH]C(=O)C(N)N + [CH2]Cc1ccccc1,426
methoxycarbonyl,COC(=O)C(N)C(=O)NCCc1ccccc1,COC(=O)C(N)C([NH])=O + [CH2]Cc1ccccc1,429

**Imine formation with methylamine with CN**

substituent,molecule,product,reaction enthalpy (kJ/mol)
hydroxy,O=C(CO)Cc1ccc(Cl)cc1,CN=C(CO)Cc1ccc(Cl)cc1 + O,-8
acetoxy,CC(=O)OCC(=O)Cc1ccc(Cl)cc1,CN=C(COC(C)=O)Cc1ccc(Cl)cc1 + O,-8
H,CC(=O)Cc1ccc(Cl)cc1,CN=C(C)Cc1ccc(Cl)cc1 + O,-4
carbamoyl,NC(=O)CC(=O)Cc1ccc(Cl)cc1,CN=C(CC(N)=O)Cc1ccc(Cl)cc1 + O,-3
oxiranyl,O=C(Cc1ccc(Cl)cc1)CC1CO1,CN=C(Cc1ccc(Cl)cc1)CC1CO1 + O,-3
dimethylphosphino,CP(C)CC(=O)Cc1ccc(Cl)cc1,CN=C(Cc1ccc(Cl)cc1)CP(C)C + O,-3
trimethylsilyl,C[Si](C)(C)CC(=O)Cc1ccc(Cl)cc1,CN=C(Cc1ccc(Cl)cc1)C[Si](C)(C)C + O,0